## Bonds broken and formed, calculated (isolated molecules, 298.15 K, bond dissociation enthalpies in kcal/mol, ±0.5 kcal/mol)

CS(=O)c1ccc(O)s1 + chloromethane (CCl) → methanol (CO) + CS(=O)c1ccc(Cl)s1; broken O-C in CS(=O)c1ccc(O)s1 110.4, C-Cl in chloromethane (CCl) 83.6; formed O-C in methanol (CO) 91.8, C-Cl in CS(=O)c1ccc(Cl)s1 97.0; ΔH 194.0 - 188.8 = 5.2 kcal/mol